**Computed bonds broken and formed (gas phase, 298.15 K, bond dissociation enthalpies in kcal/mol, ±0.5 kcal/mol)**

COC=CCCO + Br → OCCC=CBr + CO
Broken: C-O in COC=CCCO 100.8, Br-H in Br 87.2
Formed: C-Br in OCCC=CBr 80.4, O-H in CO 104.7
ΔH = 188.0 - 185.1 = 2.9 kcal/mol

OCC(CO)Cc1ccccc1 + Br → OCC(Br)Cc1ccccc1 + CO
Broken: C-C in OCC(CO)Cc1ccccc1 87.6, Br-H in Br 87.2
Formed: C-Br in OCC(Br)Cc1ccccc1 73.4, C-H in CO 96.0
ΔH = 174.8 - 169.4 = 5.4 kcal/mol